Computed bond dissociation enthalpies (gas phase, 298.15 K, from a machine-learned potential, ±2 kJ/mol)

**OB(O)c1ccc(Oc2ccccc2)s1**

bond: radicals formed; bond dissociation enthalpy (kJ/mol)
B-O: [OH] + O[B]c1ccc(Oc2ccccc2)s1; 620
C-B: O[B]O + [c]1ccc(Oc2ccccc2)s1; 526
C-O: OB(O)c1cc[c]s1 + [O]c1ccccc1; 340
C-O: [O]c1ccc(B(O)O)s1 + [c]1ccccc1; 274
O-H: [O]B(O)c1ccc(Oc2ccccc2)s1 + [H]; 483
C-H: OB(O)c1[c]cc(Oc2ccccc2)s1 + [H]; 475
C-H: OB(O)c1c[c]c(Oc2ccccc2)s1 + [H]; 490
C-H: OB(O)c1ccc(Oc2[c]cccc2)s1 + [H]; 473
C-H: OB(O)c1ccc(Oc2c[c]ccc2)s1 + [H]; 471
C-H: OB(O)c1ccc(Oc2cc[c]cc2)s1 + [H]; 475

**C#CCC(=O)OCC(C)C**

C-C: [C]#C + [CH2]C(=O)OCC(C)C; 497
C-C: C#C[CH2] + CC(C)CO[C]=O; 333
C-O: C#CC[C]=O + CC(C)C[O]; 418
C-O: C#CCC([O])=O + [CH2]C(C)C; 379
C-C: C#CCC(=O)O[CH2] + C[CH]C; 372
C-C: C#CCC(=O)OC[CH]C + [CH3]; 373
C-H: [C]#CCC(=O)OCC(C)C + [H]; 559
C-H: C#C[CH]C(=O)OCC(C)C + [H]; 359
C-H: C#CCC(=O)O[CH]C(C)C + [H]; 413
C-H: C#CCC(=O)OC[C](C)C + [H]; 406
C-H: C#CCC(=O)OCC([CH2])C + [H]; 426

**OC1Cc2nn[nH]c21**

C-O: [OH] + [CH]1Cc2nn[nH]c21; 375
O-H: [O]C1Cc2nn[nH]c21 + [H]; 440
C-H: O[C]1Cc2nn[nH]c21 + [H]; 385
C-H: OC1[CH]c2nn[nH]c21 + [H]; 401
N-H: OC1CC2=C1[N]N=N2 + [H]; 435

**Oc1ccncc1Cc1ccccc1**

C-O: [OH] + [c]1ccncc1Cc1ccccc1; 479
C-C: Oc1[c]cncc1 + [CH2]c1ccccc1; 392
C-C: [CH2]c1cnccc1O + [c]1ccccc1; 386
O-H: [O]c1ccncc1Cc1ccccc1 + [H]; 390
C-H: Oc1[c]cncc1Cc1ccccc1 + [H]; 482
C-H: Oc1c[c]ncc1Cc1ccccc1 + [H]; 451
C-H: Oc1ccn[c]c1Cc1ccccc1 + [H]; 447
C-H: Oc1ccncc1[CH]c1ccccc1 + [H]; 354
C-H: Oc1ccncc1Cc1[c]cccc1 + [H]; 471
C-H: Oc1ccncc1Cc1c[c]ccc1 + [H]; 472
C-H: Oc1ccncc1Cc1cc[c]cc1 + [H]; 473